## Car of single atoms of C and F, C13F12, computed

Start (Å):
C (-4.79, -0.08, 0.03); F (-1.99, 0.00, -0.02); F (-0.54, -0.13, -0.05); F (0.84, -0.05, -0.04); F (2.33, -0.08, -0.04); F (3.67, -0.02, 0.08); C (4.84, 0.32, -0.02); C (4.82, 1.69, 0.04); C (3.65, 2.02, 0.09); F (2.34, 2.08, -0.09); C (1.62, 3.31, -0.06); C (0.60, 3.91, 0.03); C (-0.96, 3.86, 0.12); C (-2.12, 3.59, 0.08); F (-2.75, 2.29, 0.03); F (-3.96, 2.01, 0.04); F (-4.79, 1.43, -0.09); C (-1.50, -1.45, -0.08); F (-4.24, -1.41, -0.05); F (-3.55, -2.69, -0.01); C (-2.27, -2.62, -0.06); C (4.25, -1.40, 0.07); C (1.56, -1.43, -0.01); C (2.27, -2.60, -0.06); F (3.53, -2.67, 0.06)

Relaxed: C5F4, C3F2, C4F, 2 F2 and CF
Energy released: 74.0 eV, ±2%

## Fish of single atoms of H, O and Si, Si5H4O5

Start (Å):
Si 3.82 0.04 0.04
O 2.52 0.67 -0.02
Si 0.17 1.82 0.09
O -0.83 1.18 0.09
H -1.92 0.25 -0.02
Si -2.92 -0.57 0.01
O -3.59 -1.31 0.05
H -3.79 0.01 -0.00
Si -3.70 1.35 -0.17
O -2.77 0.58 -0.00
H -0.90 -1.14 0.12
Si 0.22 -1.81 -0.04
O 1.36 -1.22 0.01
H 2.66 -0.56 0.08

Relaxed: Si3H3O3 and Si2HO2
Energy released: 7771 kJ/mol, ±2%

Relaxed positions (Å):
Si (2.99, -0.79, 0.58); O (2.71, 0.87, 0.78); Si (1.81, 2.20, 0.85); O (0.31, 1.47, 0.57); H (-0.49, 2.02, 0.53); Si (-3.06, -1.06, -0.68); O (-1.53, -1.50, -0.38); H (-3.95, -1.78, 0.23); Si (-3.11, 2.11, -0.05); O (-3.26, 0.53, -0.41); H (-3.37, -1.31, -2.09); Si (-0.10, -2.30, -0.25); O (0.87, -1.04, 0.23); H (0.47, -0.14, 0.34)

Heated to 2200 K, 1.5 ps at each temperature: Si5H4O5

## Snake of single atoms of N, N12

Start (Å):
N (0.03, -0.01, -0.00); N (0.63, 1.09, -0.16); N (1.60, 1.60, 0.04); N (2.51, 0.89, -0.07); N (3.23, -0.22, -0.04); N (3.92, -1.29, 0.03); N (5.04, -1.57, 0.05); N (5.95, -0.75, -0.00); N (6.65, 0.43, 0.05); N (7.31, 1.36, 0.01); N (8.38, 1.60, -0.06); N (9.17, 0.58, 0.17)

Relaxed: 6 N2
Energy released: 32.9 eV, ±2%

Relaxed positions (Å):
N -0.73 -1.07 -2.69
N -0.06 -0.21 -2.54
N 3.42 1.96 -1.74
N 4.40 2.26 -1.34
N 2.79 -0.63 0.42
N 1.70 -0.70 0.53
N 6.26 -1.25 0.52
N 6.30 -0.66 -0.41
N 5.35 1.77 2.13
N 4.26 1.88 2.14
N 9.92 0.49 1.41
N 10.82 -0.12 1.60

## Spring of single atoms of H, H24

Start (Å):
H (1.25, 0.90, 0.28); H (0.45, 1.51, 0.43); H (-0.49, 1.40, 0.59); H (-1.36, 0.87, 0.82); H (-1.44, -0.12, 1.01); H (-1.23, -1.16, 1.31); H (-0.39, -1.48, 1.49); H (0.68, -1.32, 1.79); H (1.34, -0.85, 1.89); H (1.64, 0.19, 2.05); H (1.07, 1.11, 2.28); H (0.12, 1.57, 2.53); H (-0.80, 1.35, 2.64); H (-1.44, 0.58, 2.87); H (-1.46, -0.37, 3.09); H (-0.96, -1.24, 3.24); H (-0.03, -1.49, 3.58); H (0.82, -1.14, 3.73); H (1.47, -0.57, 3.92); H (1.47, 0.55, 4.13); H (0.88, 1.24, 4.33); H (-0.16, 1.54, 4.67); H (-0.95, 1.15, 4.79); H (-1.48, 0.35, 4.92)

Relaxed: 11 H2 (hydrogen) and 2 H
Energy released: 1060 kJ/mol, ±2%

Relaxed positions (Å):
H (3.63, 2.11, -0.84); H (3.08, 1.61, -0.86); H (-0.04, 1.51, 0.86); H (-0.77, 1.40, 0.79); H (-2.41, -0.31, 1.13); H (-1.93, -0.83, 1.35); H (-0.10, -2.44, 1.77); H (0.63, -2.54, 1.69); H (1.91, -0.80, 1.33); H (2.07, -0.07, 1.30); H (1.26, 0.73, 3.18); H (0.43, 1.43, 3.00); H (-0.46, 1.26, 3.02); H (-1.36, 0.91, 3.07); H (-1.53, -0.02, 3.27); H (-1.52, -0.90, 3.46); H (-0.66, -1.57, 3.63); H (0.23, -1.43, 3.60); H (1.14, -1.09, 3.52); H (1.30, -0.15, 3.34); H (-0.38, 2.17, 5.08); H (-0.67, 2.84, 4.95); H (-2.49, 0.74, 5.30); H (-2.37, 0.01, 5.42)

Heated to 2200 K, 1.5 ps at each temperature: 12 H2